# Conformers of C#C[C@@H]1CO[C@@H](C(C)(C)C)[C@@H]1NN, computed (gas phase, atoms numbered as in the SMILES, hydrogens last, from a machine-learned potential, ±0.1 kcal/mol)

conformer: shape | relative energy (kcal/mol)
1: O5-C6-C7-C8 -174°; C6-C11-N12-N13 72°; C11-N12-N13-H30 85° | 0.00
2: O5-C6-C7-C8 -60°; C6-C11-N12-N13 168°; C11-N12-N13-H30 -81° | 0.18
3: O5-C6-C7-C8 61°; C6-C11-N12-N13 -56°; C11-N12-N13-H30 -83° | 2.33
4: O5-C6-C7-C8 62°; C6-C11-N12-N13 156°; C11-N12-N13-H30 180° | 2.41
5: O5-C6-C7-C8 -64°; C6-C11-N12-N13 176°; C11-N12-N13-H30 85° | 2.72